Calculated tautomers (isolated molecules, 298.15 K, machine-learned potential, ±0.03 eV):

| tautomer A | tautomer B | ΔH (A to B) (eV) | ΔG (A to B) (eV) |
| --- | --- | --- | --- |
| CC(C)(C)CC(=O)Nc1cccc(C(C)(C)C)c1 | CC(C)(C)C=C(O)Nc1cccc(C(C)(C)C)c1 | 1.137 | 1.137 |
| CC(C)(C)CC(=O)Nc1cccc(C(C)(C)C)c1 | CC(C)(C)CC(O)=Nc1cccc(C(C)(C)C)c1 | 0.454 | 0.468 |
| CC(C)(C)CC(=O)Nc1cccc(C(N)=O)c1 | CC(C)(C)C=C(O)Nc1cccc(C(N)=O)c1 | 1.108 | 1.106 |
| CC(C)(C)CC(=O)Nc1cccc(C(N)=O)c1 | CC(C)(C)CC(O)=Nc1cccc(C(=N)O)c1 | 1.024 | 1.032 |
| CC(C)(C)CC(=O)Nc1cccc(C(N)=O)c1 | CC(C)(C)CC(O)=Nc1cccc(C(N)=O)c1 | 0.467 | 0.482 |
| CC(C)(C)CC(=O)Nc1cccc(C(N)=O)c1 | CC(C)(C)CC(=O)Nc1cccc(C(=N)O)c1 | 0.512 | 0.529 |
| CC(C)(C)CC(=O)Nc1cccc(C2CC2)c1 | CC(C)(C)C=C(O)Nc1cccc(C2CC2)c1 | 1.125 | 1.113 |
| CC(C)(C)CC(=O)Nc1cccc(C2CC2)c1 | CC(C)(C)CC(O)=Nc1cccc(C2CC2)c1 | 0.441 | 0.449 |
| CC(C)(C)CC(=O)Nc1cccc(CN)c1 | CC(C)(C)CC(O)=Nc1cccc(CN)c1 | 0.506 | 0.493 |
| CC(C)(C)CC(=O)Nc1cccc(CN)c1 | CC(C)(C)C=C(O)Nc1cccc(CN)c1 | 1.102 | 1.094 |
| CC(C)(C)CC(=O)Nc1cccc(CO)c1 | CC(C)(C)C=C(O)Nc1cccc(CO)c1 | 1.156 | 1.140 |
| CC(C)(C)CC(=O)Nc1cccc(CO)c1 | CC(C)(C)CC(O)=Nc1cccc(CO)c1 | 0.497 | 0.494 |
| CC(C)(C)CC(=O)Nc1cccc(F)c1 | CC(C)(C)CC(O)=Nc1cccc(F)c1 | 0.450 | 0.458 |
| CC(C)(C)CC(=O)Nc1cccc(F)c1 | CC(C)(C)C=C(O)Nc1cccc(F)c1 | 1.083 | 1.077 |
| CC(C)(C)CC(=O)Nc1cccc(N)c1 | CC(C)(C)CC(O)=Nc1cccc(N)c1 | 0.473 | 0.480 |
| CC(C)(C)CC(=O)Nc1cccc(N)c1 | CC(C)(C)C=C(O)Nc1cccc(N)c1 | 1.096 | 1.089 |
| CC(C)(C)CC(=O)Nc1cccc(S(C)(=O)=O)c1 | CC(C)(C)C=C(O)Nc1cccc(S(C)(=O)=O)c1 | 1.100 | 1.096 |
| CC(C)(C)CC(=O)Nc1cccc(S(C)(=O)=O)c1 | CC(C)(C)CC(O)=Nc1cccc(S(C)(=O)=O)c1 | 0.438 | 0.449 |
| CC(C)(C)CC(=O)Nc1cccc([N+](=O)[O-])c1 | CC(C)(C)CC(O)=Nc1cccc([N+](=O)[O-])c1 | 0.445 | 0.454 |
| CC(C)(C)CC(=O)Nc1cccc([N+](=O)[O-])c1 | CC(C)(C)C=C(O)Nc1cccc([N+](=O)[O-])c1 | 1.087 | 1.081 |
| CC(C)(C)c1cccc(NC(=O)CC#N)c1 | CC(C)(C)c1cccc(NC(O)=CC#N)c1 | 0.642 | 0.644 |
| CC(C)(C)c1cccc(NC(=O)CC#N)c1 | CC(C)(C)c1cccc(N=C(O)CC#N)c1 | 0.537 | 0.553 |
| CC(C)(C)c1cccc(NC(=O)CC(F)(F)F)c1 | CC(C)(C)c1cccc(NC(O)=CC(F)(F)F)c1 | 0.881 | 0.887 |
| CC(C)(C)c1cccc(NC(=O)CC(F)(F)F)c1 | CC(C)(C)c1cccc(N=C(O)CC(F)(F)F)c1 | 0.466 | 0.481 |
| CC(C)(C)c1cccc(NC(=O)CC2CC2)c1 | CC(C)(C)c1cccc(N=C(O)CC2CC2)c1 | 0.470 | 0.481 |
| CC(C)(C)c1cccc(NC(=O)CC2CC2)c1 | CC(C)(C)c1cccc(NC(O)=CC2CC2)c1 | 1.003 | 1.006 |